Conformers (computed, gas phase, atoms numbered as in the SMILES, hydrogens last, from a machine-learned potential, ±0.1 kcal/mol):

O=Cc1cc2c(ccc3cc(O)ccc32)nn1:

conformer: shape, ΔE (kcal/mol)
1: O1-C2-C3-C4 0°; C10-C11-O12-H23 0°, 0.00
2: O1-C2-C3-C4 0°; C10-C11-O12-H23 -180°, 0.23
3: O1-C2-C3-C4 180°; C10-C11-O12-H23 0°, 5.18
4: O1-C2-C3-C4 179°; C10-C11-O12-H23 179°, 5.55

O=Cc1cc2cncc(C(=O)O)c2cc1[C@H](CO)c1cncnn1:

1: O1-C2-C3-C4 -178°; C8-C9-C10-O11 -7°; C9-C10-O12-H29 -179°; C14-C15-C16-C17 94°; C15-C16-C17-O18 -56°; hydrogen bond O18-H···N24 2.10 Å, 0.00
2: O1-C2-C3-C4 -176°; C8-C9-C10-O11 -22°; C9-C10-O12-H29 179°; C14-C15-C16-C17 19°; C15-C16-C17-O18 -67°; hydrogen bond O18-H···N24 2.00 Å, 1.27
3: O1-C2-C3-C4 179°; C8-C9-C10-O11 -174°; C9-C10-O12-H29 -179°; C14-C15-C16-C17 20°; C15-C16-C17-O18 58°, 1.96
4: O1-C2-C3-C4 172°; C8-C9-C10-O11 -20°; C9-C10-O12-H29 -179°; C14-C15-C16-C17 31°; C15-C16-C17-O18 170°, 2.29
5: O1-C2-C3-C4 -176°; C8-C9-C10-O11 164°; C9-C10-O12-H29 179°; C14-C15-C16-C17 14°; C15-C16-C17-O18 -74°, 2.55

O=Cc1cc[nH]c1Cl:

1: O1-C2-C3-C4 0°, 0.00
2: O1-C2-C3-C4 180°, 1.40

12
O=Cc1cc[nH]c1Cl conformer 1, 0.00 kcal/mol
O 0.6674 0.9588 -2.7066
C 1.1151 0.5142 -1.6700
C 0.2948 0.1656 -0.5192
C -1.1245 0.2735 -0.3974
C -1.4665 -0.1643 0.8492
N -0.3104 -0.5397 1.5031
C 0.7486 -0.3411 0.6810
Cl 2.3294 -0.7076 1.1982
H 2.1985 0.3484 -1.5484
H -1.7868 0.6364 -1.1625
H -2.4213 -0.2455 1.3350
H -0.2441 -0.8986 2.4377

12
O=Cc1cc[nH]c1Cl conformer 2, 1.40 kcal/mol
O -2.4357 0.1855 -1.6358
C -2.0144 0.0867 -0.5033
C -0.6068 0.0237 -0.1312
C -0.0978 -0.0839 1.2000
C 1.2662 -0.1117 1.1260
N 1.6142 -0.0250 -0.2037
C 0.4951 0.0561 -0.9644
Cl 0.6120 0.1724 -2.6524
H -2.7106 0.0375 0.3531
H -0.6870 -0.1334 2.0992
H 2.0187 -0.1838 1.8891
H 2.5461 -0.0241 -0.5765

O=Cc1ccc(B(O)O)c(NO)c1:

1: O1-C2-C3-C4 0°; C5-C6-B7-O8 157°; C6-B7-O8-H17 -180°; C6-B7-O9-H18 -5°; C6-C10-N11-O12 157°; hydrogen bond N11-H···O8 2.02 Å, 0.00
2: O1-C2-C3-C4 -180°; C5-C6-B7-O8 -155°; C6-B7-O8-H17 180°; C6-B7-O9-H18 6°; C6-C10-N11-O12 -158°; hydrogen bond N11-H···O8 2.03 Å, 0.25
3: O1-C2-C3-C4 1°; C5-C6-B7-O8 -8°; C6-B7-O8-H17 179°; C6-B7-O9-H18 -179°; C6-C10-N11-O12 155°; hydrogen bond N11-H···O9 2.01 Å, 2.40
4: O1-C2-C3-C4 0°; C5-C6-B7-O8 146°; C6-B7-O8-H17 0°; C6-B7-O9-H18 -7°; C6-C10-N11-O12 -66°, 2.48
5: O1-C2-C3-C4 2°; C5-C6-B7-O8 -55°; C6-B7-O8-H17 -5°; C6-B7-O9-H18 -12°; C6-C10-N11-O12 150°, 5.31

O=Cc1ccc(C(=O)CB(O)O)s1:

1: O1-C2-C3-C4 0°; C5-C6-C7-O8 -178°; C6-C7-C9-B10 143°; C7-C9-B10-O11 -156°; C9-B10-O11-H19 -178°; hydrogen bond O12-H···O8 1.93 Å, 0.00
2: O1-C2-C3-C4 -179°; C5-C6-C7-O8 -180°; C6-C7-C9-B10 -135°; C7-C9-B10-O11 -28°; C9-B10-O11-H19 2°; hydrogen bond O11-H···O8 1.95 Å, 2.76
3: O1-C2-C3-C4 -180°; C5-C6-C7-O8 2°; C6-C7-C9-B10 82°; C7-C9-B10-O11 170°; C9-B10-O11-H19 -1°, 3.81
4: O1-C2-C3-C4 -179°; C5-C6-C7-O8 -1°; C6-C7-C9-B10 -79°; C7-C9-B10-O11 175°; C9-B10-O11-H19 179°, 5.90

O=Cc1ccc(C(=O)O[C@H]2C[C@@]2(SCO)[N+](=O)[O-])c(Cl)c1:

1: O1-C2-C3-C4 -1°; C5-C6-C7-O8 -34°; C6-C7-O9-C10 180°; C7-O9-C10-C11 -162°; C11-C12-S13-C14 -138°; hydrogen bond O15-H···O8 1.89 Å, 0.00
2: O1-C2-C3-C4 -2°; C5-C6-C7-O8 -34°; C6-C7-O9-C10 -179°; C7-O9-C10-C11 -166°; C11-C12-S13-C14 -137°; hydrogen bond O15-H···O17 2.03 Å, 1.62
3: O1-C2-C3-C4 180°; C5-C6-C7-O8 154°; C6-C7-O9-C10 -180°; C7-O9-C10-C11 92°; C11-C12-S13-C14 -135°; hydrogen bond O15-H···O18 1.99 Å, 4.07
4: O1-C2-C3-C4 1°; C5-C6-C7-O8 -148°; C6-C7-O9-C10 -179°; C7-O9-C10-C11 -156°; C11-C12-S13-C14 -123°, 4.83
5: O1-C2-C3-C4 -180°; C5-C6-C7-O8 46°; C6-C7-O9-C10 173°; C7-O9-C10-C11 -164°; C11-C12-S13-C14 62°; hydrogen bond O15-H···O17 2.07 Å, 4.92